Computed effects of one substituent (isolated molecules, 298.15 K, from a machine-learned potential, ±0.02 eV)

**Bond dissociation enthalpy**

substituent  molecule                   product                         bond dissociation enthalpy (eV)
ethyl        CCc1cccc(OCN)c1            CCc1c[c]ccc1 + NC[O]            4.383
isopropyl    CC(C)c1cccc(OCN)c1         CC(C)c1c[c]ccc1 + NC[O]         4.383
H            NCOc1ccccc1                NC[O] + [c]1ccccc1              4.384
mercapto     NCOc1cccc(S)c1             NC[O] + Sc1c[c]ccc1             4.392
methylthio   CSc1cccc(OCN)c1            CSc1c[c]ccc1 + NC[O]            4.393
chloro       NCOc1cccc(Cl)c1            NC[O] + Clc1c[c]ccc1            4.401
fluoro       NCOc1cccc(F)c1             NC[O] + Fc1c[c]ccc1             4.403
benzyl       NCOc1cccc(Cc2ccccc2)c1     NC[O] + [c]1cccc(Cc2ccccc2)c1   4.415
cyano        N#Cc1cccc(OCN)c1           N#Cc1c[c]ccc1 + NC[O]           4.430
acetamido    CC(=O)Nc1cccc(OCN)c1       CC(=O)Nc1c[c]ccc1 + NC[O]       4.432
acetoxy      CC(=O)Oc1cccc(OCN)c1       CC(=O)Oc1c[c]ccc1 + NC[O]       4.434
nitro        NCOc1cccc([N+](=O)[O-])c1  NC[O] + O=[N+]([O-])c1c[c]ccc1  4.443

**Deprotonation enthalpy**

substituent  molecule                  product                   deprotonation enthalpy (eV)
carbamoyl    NC(=O)c1ccc(C=O)[nH]1     NC(=O)c1ccc(C=O)[n-]1     14.394
bromo        O=Cc1ccc(Br)[nH]1         O=Cc1ccc(Br)[n-]1         14.454
fluoro       O=Cc1ccc(F)[nH]1          O=Cc1ccc(F)[n-]1          14.491
acetamido    CC(=O)Nc1ccc(C=O)[nH]1    CC(=O)Nc1ccc(C=O)[n-]1    14.618
phenyl       O=Cc1ccc(-c2ccccc2)[nH]1  O=Cc1ccc(-c2ccccc2)[n-]1  14.647
mercapto     O=Cc1ccc(S)[nH]1          O=Cc1ccc(S)[n-]1          14.671
hydroxy      O=Cc1ccc(O)[nH]1          O=Cc1ccc(O)[n-]1          14.677
methoxy      COc1ccc(C=O)[nH]1         COc1ccc(C=O)[n-]1         14.770
benzyl       O=Cc1ccc(Cc2ccccc2)[nH]1  O=Cc1ccc(Cc2ccccc2)[n-]1  14.823
aminomethyl  NCc1ccc(C=O)[nH]1         NCc1ccc(C=O)[n-]1         14.861
H            O=Cc1ccc[nH]1             O=Cc1ccc[n-]1             14.951
methyl       Cc1ccc(C=O)[nH]1          Cc1ccc(C=O)[n-]1          14.997

substituent      molecule                          product                              deprotonation enthalpy (eV)
cyanomethyl      N#CCC(Cc1ccc(N)cc1)C(=O)O         N#CCC(Cc1ccc(N)cc1)C(=O)[O-]         14.323
trifluoromethyl  Nc1ccc(CC(C(=O)O)C(F)(F)F)cc1     Nc1ccc(CC(C(=O)[O-])C(F)(F)F)cc1     14.446
mercapto         Nc1ccc(CC(S)C(=O)O)cc1            Nc1ccc(CC(S)C(=O)[O-])cc1            14.524
carboxymethyl    Nc1ccc(CC(CC(=O)O)C(=O)O)cc1      Nc1ccc(CC(CC(=O)O)C(=O)[O-])cc1      14.660
trimethylsilyl   C[Si](C)(C)C(Cc1ccc(N)cc1)C(=O)O  C[Si](C)(C)C(Cc1ccc(N)cc1)C(=O)[O-]  14.748
H                Nc1ccc(CCC(=O)O)cc1               Nc1ccc(CCC(=O)[O-])cc1               14.894